# Heats of reaction (computed, gas phase, 298.15 K, ±0.04 eV)

{"reaction": "COC(=O)C(Cl)OC(=O)C(O)Cc1ccccc1 + Cl → COC(=O)COC(=O)C(O)Cc1ccccc1 + ClCl", "delta_h_ev": 1.066, "delta_g_ev": 1.025}
{"reaction": "CO + O=C(O)COC(=O)C(O)Cc1ccccc1 → COC(=O)COC(=O)C(O)Cc1ccccc1 + O", "delta_h_ev": -0.218, "delta_g_ev": -0.165}
{"reaction": "COC(=O)COC(=O)C(O)Cc1cccc([N+](=O)[O-])c1 + O → COC(=O)COC(=O)C(O)Cc1ccccc1 + O[N+](=O)[O-]", "delta_h_ev": 1.382, "delta_g_ev": 1.282}
{"reaction": "COC(=O)COC(=O)C=Cc1ccccc1 + O → COC(=O)COC(=O)C(O)Cc1ccccc1", "delta_h_ev": -0.301, "delta_g_ev": 0.202}
{"reaction": "CC(C(=O)Nc1cc([N+](=O)[O-])ncn1)[Si](C)(C)C + O → CC(C(=O)Nc1ccncn1)[Si](C)(C)C + O[N+](=O)[O-]", "delta_h_ev": 1.147, "delta_g_ev": 1.077}
{"reaction": "CC(C(=O)Nc1ccnc(Cl)n1)[Si](C)(C)C + Cl → CC(C(=O)Nc1ccncn1)[Si](C)(C)C + ClCl", "delta_h_ev": 1.305, "delta_g_ev": 1.274}
{"reaction": "CC + C[Si](C)(C)CC(=O)Nc1ccncn1 → CC(C(=O)Nc1ccncn1)[Si](C)(C)C + C", "delta_h_ev": -0.084, "delta_g_ev": -0.036}
{"reaction": "CC(Cl)(C(=O)Nc1ccncn1)[Si](C)(C)C + Cl → CC(C(=O)Nc1ccncn1)[Si](C)(C)C + ClCl", "delta_h_ev": 1.296, "delta_g_ev": 1.250}
{"reaction": "CCOC(NB(O)O)(c1sc(C)c(C)c1C(=O)C(=O)O)P(C)CF + N → CCOC(NB(O)O)(c1sc(C)c(C)c1C(=O)C(N)=O)P(C)CF + O", "delta_h_ev": -0.450, "delta_g_ev": -0.448}
{"reaction": "CCOC(NB(O)O)P(C)CF + Cc1sc(C)c(C(=O)C(N)=O)c1C → CCOC(NB(O)O)(c1sc(C)c(C)c1C(=O)C(N)=O)P(C)CF + C", "delta_h_ev": -0.007, "delta_g_ev": 0.186}
{"reaction": "CCOC(NB(O)O)(c1sc(C)c(C)c1C(=NO)C(N)=O)P(C)CF + O → CCOC(NB(O)O)(c1sc(C)c(C)c1C(=O)C(N)=O)P(C)CF + NO", "delta_h_ev": 0.308, "delta_g_ev": 0.161}
{"reaction": "CCOC(NB(O)O)(c1sc(CCl)c(C)c1C(=O)C(N)=O)P(C)CF + Cl → CCOC(NB(O)O)(c1sc(C)c(C)c1C(=O)C(N)=O)P(C)CF + ClCl", "delta_h_ev": 1.122, "delta_g_ev": 1.057}
{"reaction": "CCCOC(=O)O + N#CCN → CCCOC(=O)NCC#N + O", "delta_h_ev": -0.240, "delta_g_ev": -0.187}
{"reaction": "CC(Cl)COC(=O)NCC#N + Cl → CCCOC(=O)NCC#N + ClCl", "delta_h_ev": 1.323, "delta_g_ev": 1.276}
{"reaction": "N#CCNC(=O)OCCCCl + Cl → CCCOC(=O)NCC#N + ClCl", "delta_h_ev": 1.255, "delta_g_ev": 1.205}
{"reaction": "CC#N + CCCOC(=O)NC → CCCOC(=O)NCC#N + C", "delta_h_ev": 0.044, "delta_g_ev": 0.130}